# Enthalpies of isomers (calculated, isolated molecules, 298.15 K)

## C10H16N6O7S (±0.3 kcal/mol)

| isomer | relative enthalpy (kcal/mol) |
| --- | --- |
| CS(=O)(=O)[C@@](O)(Cc1nc(/C(=N/OCCO)C(N)=O)n[nH]1)C(N)=O | 2.9 |
| CS(=O)(=O)[C@@](O)(Cc1nc(/C(=N\OCCO)C(N)=O)n[nH]1)C(N)=O | 0.0 |

## C12H18F3NO3S (±0.3 kcal/mol)

| isomer | relative enthalpy (kcal/mol) |
| --- | --- |
| C[C@@]12CCOC[C@H]1CC[C@@](S)(OC(F)(F)F)[C@H]2C(N)=O | 5.2 |
| C[C@@]12CCOC[C@@H]1CC[C@](S)(OC(F)(F)F)[C@@H]2C(N)=O | 3.2 |
| C[C@@]12CCOC[C@@H]1CC[C@@](S)(OC(F)(F)F)[C@H]2C(N)=O | 1.1 |
| C[C@@]12CCOC[C@@H]1CC[C@@](S)(OC(F)(F)F)[C@@H]2C(N)=O | 0.0 |

## C10H17NO (±0.5 kcal/mol)

| isomer | relative enthalpy (kcal/mol) |
| --- | --- |
| C=CC[C@@H](C=C)OC/C=C/CN | 12.5 |
| C=C[C@@H](N/C=C\CCO)C(=C)C | 0.0 |

## C11H13NS (±0.2 kcal/mol)

| isomer | relative enthalpy (kcal/mol) |
| --- | --- |
| Nc1ccc([C@@H]2C[C@H]2/C=C/S)cc1 | 1.7 |
| Nc1ccc([C@@H]2C[C@@H]2/C=C/S)cc1 | 1.4 |
| Nc1ccc([C@@H]2C[C@@H]2/C=C\S)cc1 | 1.0 |
| Nc1ccc([C@@H]2C[C@H]2/C=C\S)cc1 | 0.0 |

## C12H19NOSi (±0.7 kcal/mol)

| isomer | relative enthalpy (kcal/mol) |
| --- | --- |
| COc1ccc([C@@H]2N[C@H]2[Si](C)(C)C)cc1 | 52.7 |
| Cc1ccc(/C(C[Si](C)(C)C)=N/O)cc1 | 43.7 |
| COc1ccc([C@@H]2C[N@@]2[Si](C)(C)C)cc1 | 38.6 |
| C[Si](C)(C)C[C@@H](CC=O)c1ccncc1 | 25.9 |
| C[Si](C)(C)COC(=N)Cc1ccccc1 | 25.4 |
| C[Si](C)(C)C/C(O)=C/c1ccc(N)cc1 | 19.8 |
| C[Si](C)(C)CC(=O)NCc1ccccc1 | 2.5 |
| Cc1ccccc1NC(=O)C[Si](C)(C)C | 0.0 |

## C12H21NSi (±0.6 kcal/mol)

| isomer | relative enthalpy (kcal/mol) |
| --- | --- |
| CN(C)[C@@H](c1ccccc1)[Si](C)(C)C | 19.7 |
| CN(C)Cc1cccc([Si](C)(C)C)c1 | 16.2 |
| Cc1ccc(N(C)C)c([Si](C)(C)C)c1 | 13.5 |
| CC(C)(C)c1cccnc1[Si](C)(C)C | 12.9 |
| CN(C)c1cccc(C[Si](C)(C)C)c1 | 12.1 |
| CC(C)(C)c1ccncc1[Si](C)(C)C | 12.1 |
| CC(C)(C)c1ncccc1[Si](C)(C)C | 10.6 |
| CCc1cncc(CC[Si](C)(C)C)c1 | 5.3 |
| CC(C)(C)c1cc([Si](C)(C)C)ccn1 | 1.6 |
| C[Si](C)(C)CCCc1ccc(N)cc1 | 1.3 |
| CC(C)c1ccc(N)cc1[Si](C)(C)C | 0.0 |